Distorted molecules, calculated positions (Å), displacements from the relaxed shape (Å), forces (eV/Å, ±0.009) and work on the way back, half of force times distance (eV). Atoms in the order of the SMILES, hydrogens last

**CCC(=C=O)CC(C)(C)C**

atom  x (Å)   y (Å)   z (Å)   dx (Å)  dy (Å)  dz (Å)  Fx (eV/Å)  Fy (eV/Å)  Fz (eV/Å)  work (eV)
C1    2.507   -2.247  0.704   0.000   0.000   0.000   0.006      0.034      -0.002     0.000
C2    1.440   -1.256  1.143   0.000   0.000   0.000   -0.019     -0.016     -0.007     0.000
C3    0.223   -1.227  0.245   0.000   0.000   0.000   0.013      -0.004     -0.006     0.000
C4    0.127   -2.083  -0.747  0.000   0.000   0.000   -0.006     -0.070     -0.075     0.000
O5    0.032   -2.839  -1.635  0.000   0.000   0.000   0.006      0.063      0.067      0.000
C6    -0.917  -0.269  0.519   0.000   0.000   0.000   -0.005     -0.003     0.008      0.000
C7    -0.906  1.050   -0.275  0.000   0.000   0.000   -0.042     0.078      0.055      0.000
C8    -2.047  1.918   0.250   0.000   0.000   0.000   -0.001     -0.003     -0.011     0.000
C9    0.418   1.787   -0.091  0.000   0.000   0.000   -2.655     1.877      1.281      0.000
C10   -1.127  0.766   -1.757  0.000   0.000   0.000   0.000      0.014      -0.017     0.000
H11   2.881   -2.001  -0.290  0.000   0.000   0.000   -0.004     -0.009     0.003      0.000
H12   3.350   -2.236  1.392   0.000   0.000   0.000   -0.002     -0.003     0.002      0.000
H13   2.112   -3.263  0.673   0.000   0.000   0.000   -0.004     -0.010     0.001      0.000
H14   1.108   -1.496  2.158   0.000   0.000   0.000   0.006      0.001      0.000      0.000
H15   1.868   -0.253  1.190   0.000   0.000   0.000   0.009      0.015      0.001      0.000
H16   -1.877  -0.761  0.340   0.000   0.000   0.000   0.004      0.001      0.002      0.000
H17   -0.886  -0.038  1.588   0.000   0.000   0.000   -0.003     0.005      -0.003     0.000
H18   -1.910  2.144   1.308   0.000   0.000   0.000   0.002      -0.002     0.007      0.000
H19   -2.092  2.863   -0.293  0.000   0.000   0.000   -0.002     -0.006     -0.003     0.000
H20   -3.008  1.414   0.132   0.000   0.000   0.000   -0.017     -0.005     0.001      0.000
H21   0.615   1.988   0.963   0.000   0.000   0.000   -0.059     0.038      0.017      0.000
H22   1.181   1.252   -0.461  -0.066  0.047   0.032   2.820      -2.000     -1.364     0.162
H23   0.393   2.743   -0.617  0.000   0.000   0.000   -0.056     0.026      0.039      0.000
H24   -2.071  0.242   -1.917  0.000   0.000   0.000   0.010      0.004      -0.003     0.000
H25   -0.323  0.153   -2.166  0.000   0.000   0.000   0.000      -0.009     -0.004     0.000
H26   -1.158  1.698   -2.324  0.000   0.000   0.000   -0.002     -0.016     0.013      0.000

Sum of the work: 0.162 eV. Energy above the relaxed shape: 0.149 eV

**OOC/C=C\C(F)(F)F**

atom  x (Å)   y (Å)   z (Å)   dx (Å)  dy (Å)  dz (Å)  Fx (eV/Å)  Fy (eV/Å)  Fz (eV/Å)  work (eV)
O1    -0.105  2.365   -1.801  0.023   0.092   0.020   0.529      -0.492     -2.977     0.046
O2    1.136   1.616   -1.719  0.060   0.125   -0.126  0.780      -2.501     2.289      0.277
C3    0.812   0.369   -0.858  0.162   0.052   0.069   -5.704     1.631      -5.744     0.618
C4    -0.014  0.762   0.236   -0.105  0.118   -0.193  -0.664     -5.786     7.390      1.020
C5    -0.353  -0.241  1.415   0.030   -0.050  0.065   0.934      1.583      -6.657     0.242
C6    -0.488  -1.831  1.065   -0.019  -0.159  -0.155  0.266      7.965      6.201      1.116
F7    -0.088  -2.034  -0.106  -0.184  0.099   -0.203  1.947      -2.575     -1.906     0.113
F8    -1.729  -2.139  1.180   0.014   -0.049  -0.039  -1.758     -1.770     0.036      -0.030
F9    0.160   -2.249  2.280   0.025   0.033   0.034   -0.113     -1.905     -2.627     0.078
H10   -0.046  2.311   -2.818  0.107   0.051   -0.034  -1.028     0.626      2.188      0.076
H11   -0.063  -0.280  -1.551  0.006   -0.057  -0.009  2.391      1.684      1.128      0.046
H12   1.554   -0.325  -0.832  -0.005  -0.046  0.019   2.695      -1.039     0.496      -0.022
H13   -0.032  1.715   0.609   -0.123  0.013   -0.052  -0.026     2.479      0.313      -0.010
H14   -0.681  0.083   2.390   0.073   -0.100  0.097   -0.250     0.101      -0.132     0.021

Sum of the work: 3.591 eV. Energy above the relaxed shape: 4.163 eV